Calculated positions (Å), relaxed molecules. Atoms in the order of the SMILES, hydrogens last

**O=C[C@H](Br)CCOc1ccccc1**

{"atoms": ["O", "C", "C", "Br", "C", "C", "O", "C", "C", "C", "C", "C", "C", "H", "H", "H", "H", "H", "H", "H", "H", "H", "H", "H"],
 "positions": [[-4.333, -2.037, 1.29], [-4.065, -0.865, 1.215], [-2.817, -0.347, 0.539], [-3.466, 0.913, -0.814], [-1.959, -1.433, -0.064], [-0.675, -0.911, -0.665], [0.031, -0.249, 0.372], [1.238, 0.3, 0.059], [1.802, 0.277, -1.213], [3.047, 0.871, -1.418], [3.727, 1.482, -0.375], [3.151, 1.499, 0.895], [1.915, 0.913, 1.114], [-4.725, -0.091, 1.638], [-2.254, 0.276, 1.232], [-1.725, -2.14, 0.733], [-2.525, -1.975, -0.821], [-0.078, -1.741, -1.053], [-0.882, -0.215, -1.482], [1.293, -0.191, -2.041], [3.481, 0.85, -2.408], [4.691, 1.937, -0.543], [3.669, 1.969, 1.718], [1.458, 0.914, 2.093]]}

Angles: O1–C2–C3 123°, C2–C3–Br4 105°, C2–C3–C5 114°, Br4–C3–C5 112°, C3–C5–C6 113°, C5–C6–O7 107°, C6–O7–C8 117°, O7–C8–C9 124°, O7–C8–C13 116°, C9–C8–C13 120°, C8–C9–C10 119°, C9–C10–C11 121°, C10–C11–C12 119°, C11–C12–C13 120°, C8–C13–C12 120°

**C/N=C(/CC(=O)OC)c1ccncc1**

{"atoms": ["C", "N", "C", "C", "C", "O", "O", "C", "C", "C", "C", "N", "C", "C", "H", "H", "H", "H", "H", "H", "H", "H", "H", "H", "H", "H"],
 "positions": [[0.575, -0.174, -3.162], [0.187, 0.85, -2.21], [-0.212, 0.521, -1.049], [-0.611, 1.618, -0.1], [0.354, 1.741, 1.053], [1.448, 1.239, 1.101], [-0.156, 2.509, 2.025], [0.72, 2.707, 3.143], [-0.344, -0.877, -0.534], [-1.588, -1.5, -0.502], [-1.676, -2.801, -0.021], [-0.63, -3.499, 0.427], [0.557, -2.887, 0.399], [0.754, -1.593, -0.067], [1.63, -0.036, -3.397], [0.016, -0.01, -4.081], [0.417, -1.199, -2.822], [-0.619, 2.564, -0.64], [-1.61, 1.447, 0.305], [1.651, 3.162, 2.818], [0.935, 1.757, 3.623], [0.184, 3.365, 3.818], [-2.475, -0.991, -0.854], [-2.633, -3.309, 0.005], [1.395, -3.463, 0.77], [1.735, -1.142, -0.049]]}

Angles: C1–N2–C3 120°, N2–C3–C4 118°, N2–C3–C9 126°, C4–C3–C9 116°, C3–C4–C5 112°, C4–C5–O6 125°, C4–C5–O7 111°, O6–C5–O7 124°, C5–O7–C8 114°, C3–C9–C10 120°, C3–C9–C14 122°, C10–C9–C14 118°, C9–C10–C11 119°, C10–C11–N12 124°, C11–N12–C13 117°, N12–C13–C14 124°, C9–C14–C13 119°